Reaction enthalpies from bond strengths (computed, gas phase, 298.15 K, bond dissociation enthalpies in kJ/mol, machine-learned potential, ±2 kJ/mol):

C#CC(C)CC(C)C + S -> CS + C#CC(C)CCC: ΔH 25.5 kJ/mol
  broken: C-C in C#CC(C)CC(C)C 369.7, S-H in S 380.5
  formed: C-S in CS 311.1, C-H in C#CC(C)CCC 413.6